## Calculated tautomers (isolated molecules, 298.15 K, ±1.7 to 4 kJ/mol)

tautomer A: tautomer B | ΔH (A to B) (kJ/mol) | ΔG (A to B) (kJ/mol)
CCN1CSCC2CCCC21NCC1CN=C2NNN=C21: CCN1CSCC2CCCC21NCC1CNc2[nH]nnc21 | -54 | -53
CCN1CSCC2CCCC21NCC1CNc2n[nH]nc21: CCN1CSCC2CCCC21NCC1CNc2[nH]nnc21 | 18 | 17
CCN1CSCC2CCCC21NCC1CN=C2N=NNC21: CCN1CSCC2CCCC21NCC1CNc2[nH]nnc21 | -60 | -60
CCN1CSCC2CCCC21NCC1CNc2nn[nH]c21: CCN1CSCC2CCCC21NCC1CNc2[nH]nnc21 | -8 | -8
CC(O)=CCOS(C)(=O)=O: CC(=O)CCOS(C)(=O)=O | -36 | -39
C=C(O)CCOS(C)(=O)=O: CC(=O)CCOS(C)(=O)=O | -49 | -54
C=C(O)OC=C(O)C=C(O)C#N: CC(=O)OCC(=O)C=C(O)C#N | -163 | -162
CC(=O)OC=C(O)C=C(O)C#N: CC(=O)OCC(=O)C=C(O)C#N | -48 | -45
C=C(O)OCC(=O)C=C(O)C#N: CC(=O)OCC(=O)C=C(O)C#N | -112 | -112
C=C(O)OCC(=O)CC(=O)C#N: CC(=O)OCC(=O)C=C(O)C#N | -127 | -126
C=C(O)CC=CB(O)O: CC(=O)CC=CB(O)O | -59 | -54
CC(O)=CC=CB(O)O: CC(=O)CC=CB(O)O | -30 | -26